Computed geometry (isolated molecules, Å, at the energy minimum)

20
C5H10N2O3
O 2.216 2.528 0.740
H 0.049 -2.664 -2.491
H -0.733 2.059 0.137
H -0.443 -2.776 -0.266
H 1.189 -2.081 -0.264
C -1.782 -0.699 0.281
H -2.268 -0.859 -0.681
O 1.633 0.245 -0.281
C 0.984 2.647 1.211
C -0.036 1.574 0.824
C 0.483 0.310 0.170
C 0.161 -1.931 -0.589
N 0.010 -1.769 -2.024
N -0.342 -0.753 0.100
H -2.096 -1.479 0.973
H -0.599 1.348 1.726
H -2.094 0.260 0.674
H 2.263 1.677 0.241
O 0.635 3.567 1.900
H 0.770 -1.204 -2.381

Structure: CN(CN)C(=O)CC(=O)O

21
C7H9ClF3N
C -2.321 -0.029 -0.663
H 3.421 -0.718 -0.457
C -2.914 -0.717 0.504
C 2.416 -1.086 -0.274
C 0.838 1.907 0.964
H -0.746 0.588 -1.863
N 0.057 -0.535 -0.343
C 1.689 1.269 0.166
F -3.576 -1.837 0.166
H 1.126 2.818 1.466
H 1.472 0.186 -1.647
C -1.014 0.036 -0.970
H -0.163 1.537 1.139
H 2.225 -1.970 -0.874
F -3.804 0.062 1.138
H -3.035 0.434 -1.325
Cl 2.351 -1.598 1.434
F -1.997 -1.082 1.422
C 1.383 -0.009 -0.571
H -0.097 -0.923 0.574
H 2.687 1.668 0.012

Structure: C=C[C@@H](CCl)N/C=C\C(F)(F)F

23
C11H9NO2
H 1.977 2.640 0.866
C -2.001 0.593 -0.719
H 0.452 -1.129 -0.573
C -3.135 -0.195 -0.889
C -1.238 0.430 0.427
C 1.259 -0.435 -0.404
C 2.151 1.686 0.399
H 4.498 -0.191 -0.891
H -0.960 -0.589 2.284
C 2.574 -0.848 -0.836
H -1.703 1.324 -1.456
H -2.990 -1.998 1.976
O 2.852 -1.911 -1.370
C -2.714 -1.275 1.222
H -4.370 -1.741 -0.061
H -3.738 -0.077 -1.778
N 3.579 0.091 -0.594
C 3.382 1.302 -0.005
C -1.579 -0.492 1.404
O -0.131 1.245 0.619
C -3.490 -1.130 0.077
H 4.257 1.922 0.115
C 1.070 0.779 0.185

Structure: O=c1cc(Oc2ccccc2)cc[nH]1

34
C11H21NO
C -1.052 1.237 0.516
H -0.693 3.871 0.102
N 1.675 -2.201 1.690
H -1.990 1.777 0.362
H 2.069 -0.931 -0.482
H -0.929 -2.988 0.219
C 0.492 -1.342 1.648
H 0.550 3.329 1.231
H 1.707 1.131 0.862
H -0.808 -1.859 -2.572
C -1.251 -0.240 0.183
H 0.460 -2.933 -0.867
H -2.152 -2.618 -1.754
C 0.045 -1.069 0.214
C 0.064 1.896 -0.293
O 1.175 4.071 -0.605
C -0.389 -2.358 -0.494
H 0.749 -0.406 2.146
H 2.134 1.525 -0.796
H 0.877 -0.387 -1.653
H 1.437 -3.135 1.382
H 2.010 -2.288 2.639
H -0.811 1.336 1.580
C -1.337 -1.909 -1.621
H -1.512 0.243 -1.919
H -2.936 -0.458 -1.183
C 0.249 3.330 0.176
H -0.223 1.934 -1.349
H -0.367 -1.764 2.188
C 1.351 1.086 -0.173
H 2.039 3.669 -0.502
C 1.143 -0.366 -0.593
C -1.848 -0.511 -1.207
H -1.928 -0.671 0.929

Structure: NC[C@@]12CCC[C@@H]1C[C@@H](CO)CC2

41
C12H23F2N3O
H -1.324 1.326 0.728
H -0.354 -2.644 2.422
H -1.673 -2.231 1.334
C 1.574 0.218 0.355
C 2.223 0.433 -1.013
N -0.333 -0.629 1.708
H 2.299 -0.244 1.026
H 1.322 -0.941 3.035
H 1.323 1.200 0.751
H 4.127 1.062 -0.189
H -2.767 1.785 -1.328
C -3.113 -0.609 0.094
C -2.040 -0.649 -0.971
H 2.625 -0.514 -1.382
C -0.676 0.036 -0.701
H -1.950 3.171 -0.594
H -3.579 -1.591 0.151
O -2.319 -1.042 -2.082
C 0.684 -2.023 -0.143
F 1.453 -2.634 0.806
H 3.010 2.385 -0.529
H 0.929 1.961 -1.777
H 3.857 1.582 -1.853
C -1.040 -1.846 2.120
H -0.595 0.098 -2.737
C -1.788 2.211 -1.079
F -0.385 -2.836 -0.369
H -1.264 2.397 -2.016
H -3.876 0.093 -0.243
C 0.278 -0.629 0.359
H 1.589 0.887 -3.021
C 0.512 -0.229 2.830
N -0.959 1.389 -0.213
H 1.246 -1.985 -1.067
H 0.935 0.759 2.688
H -2.750 -0.306 1.068
H -1.669 -1.594 2.974
C 3.373 1.421 -0.889
C 1.183 0.918 -2.010
N 0.038 0.031 -1.954
H -0.124 -0.189 3.713

Structure: CN[C@@]1(C(C)=O)NC[C@@H](C)C[C@@]1(C(F)F)N(C)C

41
C12H23F2N3O
C 2.830 -0.033 0.412
H -3.492 0.092 1.779
C -0.827 -0.487 1.409
C -2.805 0.836 2.184
C 1.041 -0.280 -2.002
C -1.523 0.874 1.365
C 1.607 0.638 2.291
H -0.865 1.637 1.788
H -2.603 0.575 3.224
C -1.804 1.281 -0.075
H -2.150 0.196 -2.726
H 0.685 1.026 2.705
H 1.709 -2.278 -0.147
H 3.463 0.849 0.506
N 1.483 0.323 0.867
H 0.806 1.508 -3.124
H 2.363 1.417 2.385
H -2.499 -1.523 -2.931
H -2.133 2.321 -0.114
C 0.396 -0.613 0.485
H -0.970 -0.859 -3.517
H 1.952 1.649 -1.806
F -0.076 -2.972 0.343
H -1.543 -1.241 1.088
F 1.379 -2.303 1.817
H -0.850 -2.045 -1.363
H -3.309 1.803 2.171
H -0.540 -0.736 2.431
H 0.099 1.746 -0.579
H 3.278 -0.831 1.018
C 0.912 -2.058 0.557
O 1.436 -1.375 -2.349
H -2.605 0.664 -0.481
N -0.636 1.150 -0.945
C 1.599 0.982 -2.593
C -0.108 -0.206 -0.967
H 1.929 -0.221 2.890
N -1.181 -1.092 -1.388
H 2.414 0.732 -3.267
H 2.853 -0.348 -0.625
C -1.715 -0.800 -2.716

Structure: CN[C@@]1(C(C)=O)NC[C@@H](C)C[C@]1(C(F)F)N(C)C